## Vibrations, calculated (isolated molecules, harmonic)

### CC(C)[C@@H]1CO[C@H](Cc2ccccc2)C1, C14H20O

Frequencies (harmonic, cm-1): 21, 36, 56, 98, 101, 149, 177, 226, 232, 254, 280, 323, 350, 357, 414, 430, 452, 478, 494, 570, 628, 647, 663, 714, 767, 804, 853, 862, 864, 899, 914, 926, 931, 943, 974, 988, 992, 1004, 1015, 1019, 1047, 1054, 1074, 1090, 1105, 1141, 1160, 1172, 1181, 1199, 1205, 1217, 1226, 1243, 1263, 1281, 1308, 1327, 1334, 1351, 1359, 1363, 1371, 1386, 1406, 1411, 1417, 1422, 1481, 1487, 1494, 1496, 1501, 1512, 1518, 1527, 1533, 1630, 1653, 2983, 3002, 3014, 3019, 3026, 3029, 3042, 3043, 3089, 3097, 3098, 3103, 3110, 3112, 3115, 3167, 3180, 3189, 3199, 3207
Zero-point energy: 195.4 kcal/mol
Entropy at 298.15 K (vibrations below 60 cm^-1 counted as 60): 499.0 J/(mol K)
Rotational constants (GHz): 0.917, 0.377, 0.345

### CC(C)[C@@H]1CO[C@@H](N)C1, C7H15NO

Frequencies (harmonic, cm-1): 47, 93, 111, 172, 234, 250, 283, 316, 344, 395, 439, 453, 481, 593, 737, 835, 862, 891, 908, 917, 931, 962, 974, 996, 1047, 1077, 1104, 1132, 1140, 1181, 1203, 1214, 1251, 1278, 1296, 1313, 1346, 1350, 1361, 1382, 1407, 1415, 1423, 1450, 1494, 1495, 1501, 1513, 1518, 1531, 1669, 2988, 2998, 3013, 3027, 3030, 3048, 3086, 3094, 3099, 3104, 3113, 3117, 3135, 3500, 3588
Zero-point energy: 137.6 kcal/mol
Entropy at 298.15 K (vibrations below 60 cm^-1 counted as 60): 405.9 J/(mol K)
Rotational constants (GHz): 3.052, 1.015, 0.853

### CC(C)[C@@H]1CO[C@H](N)C1, C7H15NO

Frequencies (harmonic, cm-1): 32, 92, 106, 175, 234, 247, 310, 324, 349, 359, 446, 457, 514, 568, 651, 833, 859, 881, 914, 923, 931, 974, 991, 1011, 1044, 1081, 1106, 1132, 1180, 1184, 1202, 1216, 1251, 1277, 1298, 1314, 1348, 1358, 1363, 1381, 1406, 1416, 1423, 1462, 1492, 1494, 1501, 1513, 1518, 1533, 1670, 2991, 3000, 3015, 3026, 3027, 3030, 3040, 3085, 3098, 3103, 3112, 3115, 3127, 3508, 3597
Zero-point energy: 137.6 kcal/mol
Entropy at 298.15 K (vibrations below 60 cm^-1 counted as 60): 406.3 J/(mol K)
Rotational constants (GHz): 3.350, 0.960, 0.794

### CC(C)[C@@H]1CO[C@H](N=[N+]=[N-])C1, C7H13N3O

Frequencies (harmonic, cm-1): 18, 52, 86, 160, 182, 194, 233, 252, 307, 340, 381, 430, 460, 486, 585, 599, 678, 761, 831, 859, 909, 932, 958, 970, 975, 999, 1023, 1068, 1096, 1128, 1169, 1177, 1205, 1236, 1259, 1269, 1304, 1310, 1331, 1354, 1358, 1367, 1382, 1408, 1413, 1424, 1494, 1495, 1501, 1513, 1518, 1520, 2176, 3007, 3009, 3027, 3029, 3036, 3075, 3082, 3099, 3104, 3112, 3116, 3133, 3135
Zero-point energy: 128.8 kcal/mol
Entropy at 298.15 K (vibrations below 60 cm^-1 counted as 60): 435.2 J/(mol K)
Rotational constants (GHz): 2.682, 0.556, 0.523

### CC(C)[C@@H]1CO[C@@H](OO)C1, C7H14O3

Frequencies (harmonic, cm-1): 66, 74, 108, 146, 179, 235, 247, 276, 301, 343, 376, 404, 431, 477, 574, 623, 780, 850, 872, 910, 927, 932, 947, 974, 974, 1005, 1008, 1088, 1100, 1125, 1178, 1190, 1210, 1217, 1264, 1294, 1321, 1348, 1353, 1365, 1379, 1390, 1408, 1409, 1420, 1424, 1485, 1494, 1501, 1513, 1518, 1531, 3003, 3028, 3029, 3031, 3043, 3060, 3101, 3103, 3105, 3107, 3113, 3116, 3140, 3727
Zero-point energy: 131.9 kcal/mol
Entropy at 298.15 K (vibrations below 60 cm^-1 counted as 60): 425.8 J/(mol K)
Rotational constants (GHz): 2.844, 0.725, 0.652

### CC(C)[C@@H]1CO[C@H](OO)C1, C7H14O3

Frequencies (harmonic, cm-1): 38, 81, 130, 173, 208, 234, 249, 276, 309, 344, 368, 404, 438, 492, 588, 618, 752, 840, 859, 908, 922, 932, 958, 975, 983, 1023, 1025, 1071, 1098, 1135, 1178, 1184, 1208, 1242, 1263, 1301, 1305, 1338, 1356, 1370, 1372, 1390, 1408, 1408, 1418, 1424, 1491, 1494, 1501, 1513, 1518, 1522, 3006, 3010, 3028, 3029, 3034, 3064, 3100, 3104, 3111, 3112, 3116, 3133, 3137, 3727
Zero-point energy: 132.0 kcal/mol
Entropy at 298.15 K (vibrations below 60 cm^-1 counted as 60): 421.5 J/(mol K)
Rotational constants (GHz): 2.963, 0.707, 0.638